## Bond dissociation enthalpy by substituent, calculated (gas phase, 298.15 K, ±0.5 kcal/mol)

substituent	molecule	product	bond dissociation enthalpy (kcal/mol)
amino	CC(C)(C)CC(=O)CN	[CH2]C(C)(C)C + NC[C]=O	83.2
ethyl	CCCC(=O)CC(C)(C)C	CCC[C]=O + [CH2]C(C)(C)C	83.4
isopropyl	CC(C)CC(=O)CC(C)(C)C	CC(C)C[C]=O + [CH2]C(C)(C)C	83.4
vinyl	C=CCC(=O)CC(C)(C)C	C=CC[C]=O + [CH2]C(C)(C)C	83.5
phenyl	CC(C)(C)CC(=O)Cc1ccccc1	[CH2]C(C)(C)C + O=[C]Cc1ccccc1	84.5
methylthio	CSCC(=O)CC(C)(C)C	CSC[C]=O + [CH2]C(C)(C)C	84.7
acetyl	CC(=O)CC(=O)CC(C)(C)C	CC(=O)C[C]=O + [CH2]C(C)(C)C	84.9
fluoro	CC(C)(C)CC(=O)CF	[CH2]C(C)(C)C + O=[C]CF	85.2
carboxy	CC(C)(C)CC(=O)CC(=O)O	[CH2]C(C)(C)C + O=[C]CC(=O)O	85.3
nitroamino	CC(C)(C)CC(=O)CN[N+](=O)[O-]	[CH2]C(C)(C)C + O=[C]CN[N+](=O)[O-]	86.3
dimethoxyphosphoryl	COP(=O)(CC(=O)CC(C)(C)C)OC	COP(=O)(C[C]=O)OC + [CH2]C(C)(C)C	87.1
phosphono	CC(C)(C)CC(=O)CP(=O)(O)O	[CH2]C(C)(C)C + O=[C]CP(=O)(O)O	87.9